## Effects of one substituent (computed, gas phase, 298.15 K, ±0.02 eV)

### Bond dissociation enthalpy

{"substituent": "tert-butyl", "molecule": "CN(C)CCCC(C)(C)C", "product": "[CH2]N(C)C + [CH2]CC(C)(C)C", "bond_dissociation_enthalpy_ev": 3.476}
{"substituent": "H", "molecule": "CCCN(C)C", "product": "[CH2]C + [CH2]N(C)C", "bond_dissociation_enthalpy_ev": 3.479}
{"substituent": "ethyl", "molecule": "CCCCCN(C)C", "product": "[CH2]CCC + [CH2]N(C)C", "bond_dissociation_enthalpy_ev": 3.493}
{"substituent": "methyl", "molecule": "CCCCN(C)C", "product": "[CH2]CC + [CH2]N(C)C", "bond_dissociation_enthalpy_ev": 3.494}
{"substituent": "dimethylphosphoryl", "molecule": "CN(C)CCCP(C)(C)=O", "product": "[CH2]N(C)C + [CH2]CP(C)(C)=O", "bond_dissociation_enthalpy_ev": 3.507}
{"substituent": "cyclopropyl", "molecule": "CN(C)CCCC1CC1", "product": "[CH2]N(C)C + [CH2]CC1CC1", "bond_dissociation_enthalpy_ev": 3.523}
{"substituent": "benzyl", "molecule": "CN(C)CCCCc1ccccc1", "product": "[CH2]N(C)C + [CH2]CCc1ccccc1", "bond_dissociation_enthalpy_ev": 3.529}
{"substituent": "fluoromethyl", "molecule": "CN(C)CCCCF", "product": "[CH2]N(C)C + [CH2]CCF", "bond_dissociation_enthalpy_ev": 3.531}
{"substituent": "methylsulfonyl", "molecule": "CN(C)CCCS(C)(=O)=O", "product": "[CH2]N(C)C + [CH2]CS(C)(=O)=O", "bond_dissociation_enthalpy_ev": 3.531}
{"substituent": "methoxy", "molecule": "COCCCN(C)C", "product": "[CH2]COC + [CH2]N(C)C", "bond_dissociation_enthalpy_ev": 3.554}
{"substituent": "amino", "molecule": "CN(C)CCCN", "product": "[CH2]N(C)C + [CH2]CN", "bond_dissociation_enthalpy_ev": 3.559}
{"substituent": "azidocarbonyl", "molecule": "CN(C)CCCC(=O)N=[N+]=[N-]", "product": "[CH2]N(C)C + [CH2]CC(=O)N=[N+]=[N-]", "bond_dissociation_enthalpy_ev": 3.560}
{"substituent": "fluoro", "molecule": "CN(C)CCCF", "product": "[CH2]N(C)C + [CH2]CF", "bond_dissociation_enthalpy_ev": 3.563}
{"substituent": "carboxy", "molecule": "CN(C)CCCC(=O)O", "product": "[CH2]N(C)C + [CH2]CC(=O)O", "bond_dissociation_enthalpy_ev": 3.573}
{"substituent": "methoxycarbonyl", "molecule": "COC(=O)CCCN(C)C", "product": "[CH2]CC(=O)OC + [CH2]N(C)C", "bond_dissociation_enthalpy_ev": 3.574}
{"substituent": "acetoxy", "molecule": "CC(=O)OCCCN(C)C", "product": "[CH2]COC(C)=O + [CH2]N(C)C", "bond_dissociation_enthalpy_ev": 3.585}
{"substituent": "nitro", "molecule": "CN(C)CCC[N+](=O)[O-]", "product": "[CH2]N(C)C + [CH2]C[N+](=O)[O-]", "bond_dissociation_enthalpy_ev": 3.610}
{"substituent": "acetamido", "molecule": "CC(=O)NCCCN(C)C", "product": "[CH2]CNC(C)=O + [CH2]N(C)C", "bond_dissociation_enthalpy_ev": 3.631}
{"substituent": "hydroxymethyl", "molecule": "CN(C)CCCCO", "product": "[CH2]N(C)C + [CH2]CCO", "bond_dissociation_enthalpy_ev": 3.665}
{"substituent": "hydroperoxy", "molecule": "CN(C)CCCOO", "product": "[CH2]N(C)C + [CH2]COO", "bond_dissociation_enthalpy_ev": 3.734}

{"substituent": "amino", "molecule": "NCC(=O)OCC(N)=O", "product": "N[CH]C(=O)OCC(N)=O + [H]", "bond_dissociation_enthalpy_ev": 3.473}
{"substituent": "hydroxy", "molecule": "NC(=O)COC(=O)CO", "product": "NC(=O)COC(=O)[CH]O + [H]", "bond_dissociation_enthalpy_ev": 3.661}
{"substituent": "mercapto", "molecule": "NC(=O)COC(=O)CS", "product": "NC(=O)COC(=O)[CH]S + [H]", "bond_dissociation_enthalpy_ev": 3.710}
{"substituent": "ethynyl", "molecule": "C#CCC(=O)OCC(N)=O", "product": "C#C[CH]C(=O)OCC(N)=O + [H]", "bond_dissociation_enthalpy_ev": 3.717}
{"substituent": "methoxy", "molecule": "COCC(=O)OCC(N)=O", "product": "CO[CH]C(=O)OCC(N)=O + [H]", "bond_dissociation_enthalpy_ev": 3.786}
{"substituent": "methylthio", "molecule": "CSCC(=O)OCC(N)=O", "product": "CS[CH]C(=O)OCC(N)=O + [H]", "bond_dissociation_enthalpy_ev": 3.797}
{"substituent": "cyclopropyl", "molecule": "NC(=O)COC(=O)CC1CC1", "product": "NC(=O)COC(=O)[CH]C1CC1 + [H]", "bond_dissociation_enthalpy_ev": 3.915}
{"substituent": "chloro", "molecule": "NC(=O)COC(=O)CCl", "product": "NC(=O)COC(=O)[CH]Cl + [H]", "bond_dissociation_enthalpy_ev": 4.004}
{"substituent": "methyl", "molecule": "CCC(=O)OCC(N)=O", "product": "C[CH]C(=O)OCC(N)=O + [H]", "bond_dissociation_enthalpy_ev": 4.067}
{"substituent": "ethyl", "molecule": "CCCC(=O)OCC(N)=O", "product": "CC[CH]C(=O)OCC(N)=O + [H]", "bond_dissociation_enthalpy_ev": 4.086}
{"substituent": "tert-butyl", "molecule": "CC(C)(C)CC(=O)OCC(N)=O", "product": "CC(C)(C)[CH]C(=O)OCC(N)=O + [H]", "bond_dissociation_enthalpy_ev": 4.099}
{"substituent": "acetoxy", "molecule": "CC(=O)OCC(=O)OCC(N)=O", "product": "CC(=O)O[CH]C(=O)OCC(N)=O + [H]", "bond_dissociation_enthalpy_ev": 4.127}
{"substituent": "benzyl", "molecule": "NC(=O)COC(=O)CCc1ccccc1", "product": "NC(=O)COC(=O)[CH]Cc1ccccc1 + [H]", "bond_dissociation_enthalpy_ev": 4.141}
{"substituent": "acetyl", "molecule": "CC(=O)CC(=O)OCC(N)=O", "product": "CC(=O)[CH]C(=O)OCC(N)=O + [H]", "bond_dissociation_enthalpy_ev": 4.142}
{"substituent": "methoxycarbonyl", "molecule": "COC(=O)CC(=O)OCC(N)=O", "product": "COC(=O)[CH]C(=O)OCC(N)=O + [H]", "bond_dissociation_enthalpy_ev": 4.197}
{"substituent": "hydroxymethyl", "molecule": "NC(=O)COC(=O)CCO", "product": "NC(=O)COC(=O)[CH]CO + [H]", "bond_dissociation_enthalpy_ev": 4.198}
{"substituent": "carboxy", "molecule": "NC(=O)COC(=O)CC(=O)O", "product": "NC(=O)COC(=O)[CH]C(=O)O + [H]", "bond_dissociation_enthalpy_ev": 4.204}
{"substituent": "aminomethyl", "molecule": "NCCC(=O)OCC(N)=O", "product": "NC[CH]C(=O)OCC(N)=O + [H]", "bond_dissociation_enthalpy_ev": 4.219}
{"substituent": "H", "molecule": "CC(=O)OCC(N)=O", "product": "[CH2]C(=O)OCC(N)=O + [H]", "bond_dissociation_enthalpy_ev": 4.278}
{"substituent": "methylsulfonyl", "molecule": "CS(=O)(=O)CC(=O)OCC(N)=O", "product": "CS(=O)(=O)[CH]C(=O)OCC(N)=O + [H]", "bond_dissociation_enthalpy_ev": 4.413}

### Deprotonation enthalpy

{"substituent": "carbamoyl", "molecule": "CC(=O)NCC(N)CC(N)=O", "product": "CC(=O)NCC([NH-])CC(N)=O", "deprotonation_enthalpy_ev": 15.767}
{"substituent": "hydroxymethyl", "molecule": "CC(=O)NCC(N)CCO", "product": "CC(=O)NCC([NH-])CCO", "deprotonation_enthalpy_ev": 15.883}
{"substituent": "bromo", "molecule": "CC(=O)NCC(N)CBr", "product": "CC(=O)NCC([NH-])CBr", "deprotonation_enthalpy_ev": 15.906}
{"substituent": "cyano", "molecule": "CC(=O)NCC(N)CC#N", "product": "CC(=O)NCC([NH-])CC#N", "deprotonation_enthalpy_ev": 15.935}
{"substituent": "methylsulfonyl", "molecule": "CC(=O)NCC(N)CS(C)(=O)=O", "product": "CC(=O)NCC([NH-])CS(C)(=O)=O", "deprotonation_enthalpy_ev": 16.001}
{"substituent": "hydroxy", "molecule": "CC(=O)NCC(N)CO", "product": "CC(=O)NCC([NH-])CO", "deprotonation_enthalpy_ev": 16.074}
{"substituent": "trifluoromethyl", "molecule": "CC(=O)NCC(N)CC(F)(F)F", "product": "CC(=O)NCC([NH-])CC(F)(F)F", "deprotonation_enthalpy_ev": 16.077}
{"substituent": "fluoro", "molecule": "CC(=O)NCC(N)CF", "product": "CC(=O)NCC([NH-])CF", "deprotonation_enthalpy_ev": 16.162}
{"substituent": "chloro", "molecule": "CC(=O)NCC(N)CCl", "product": "CC(=O)NCC([NH-])CCl", "deprotonation_enthalpy_ev": 16.196}
{"substituent": "mercapto", "molecule": "CC(=O)NCC(N)CS", "product": "CC(=O)NCC([NH-])CS", "deprotonation_enthalpy_ev": 16.246}
{"substituent": "acetyl", "molecule": "CC(=O)CC(N)CNC(C)=O", "product": "CC(=O)CC([NH-])CNC(C)=O", "deprotonation_enthalpy_ev": 16.259}
{"substituent": "amino", "molecule": "CC(=O)NCC(N)CN", "product": "CC(=O)NCC([NH-])CN", "deprotonation_enthalpy_ev": 16.299}
{"substituent": "acetoxy", "molecule": "CC(=O)NCC(N)COC(C)=O", "product": "CC(=O)NCC([NH-])COC(C)=O", "deprotonation_enthalpy_ev": 16.318}
{"substituent": "ethyl", "molecule": "CCCC(N)CNC(C)=O", "product": "CCCC([NH-])CNC(C)=O", "deprotonation_enthalpy_ev": 16.353}
{"substituent": "isopropyl", "molecule": "CC(=O)NCC(N)CC(C)C", "product": "CC(=O)NCC([NH-])CC(C)C", "deprotonation_enthalpy_ev": 16.356}
{"substituent": "vinyl", "molecule": "C=CCC(N)CNC(C)=O", "product": "C=CCC([NH-])CNC(C)=O", "deprotonation_enthalpy_ev": 16.367}
{"substituent": "methoxy", "molecule": "COCC(N)CNC(C)=O", "product": "COCC([NH-])CNC(C)=O", "deprotonation_enthalpy_ev": 16.420}
{"substituent": "H", "molecule": "CC(=O)NCC(C)N", "product": "CC(=O)NCC(C)[NH-]", "deprotonation_enthalpy_ev": 16.430}
{"substituent": "dimethylamino", "molecule": "CC(=O)NCC(N)CN(C)C", "product": "CC(=O)NCC([NH-])CN(C)C", "deprotonation_enthalpy_ev": 16.431}
{"substituent": "cyclopropyl", "molecule": "CC(=O)NCC(N)CC1CC1", "product": "CC(=O)NCC([NH-])CC1CC1", "deprotonation_enthalpy_ev": 16.445}